## Calculated proton affinities of COC(=O)NC(N)=S (isolated molecules, 298.15 K, ±1.9 kJ/mol)

ion formed: atom; proton affinity (kJ/mol)
COC(=O)NC(N)=[SH+]: S; 885.5
COC(=[OH+])NC(N)=S: O; 855.3